# Enthalpies of homolysis, computed (gas phase, 298.15 K, ±0.6 kcal/mol)

## NC(=O)C1CCCCC1C(F)(F)F

bond: radicals formed; enthalpy of homolysis (kcal/mol)
- C-C: N[C]=O + FC(F)(F)C1[CH]CCCC1; 85.9
- C-H: NC(=O)[C]1CCCCC1C(F)(F)F + hydrogen atom ([H]); 94.1
- C-H: NC(=O)C1CCCC[C]1C(F)(F)F + hydrogen atom ([H]); 98.9
- C-H: NC(=O)C1C[CH]CCC1C(F)(F)F + hydrogen atom ([H]); 99.4
- C-H: NC(=O)C1CCC[CH]C1C(F)(F)F + hydrogen atom ([H]); 99.5
- C-H: NC(=O)C1CC[CH]CC1C(F)(F)F + hydrogen atom ([H]); 99.6
- C-N: amino radical ([NH2]) + O=[C]C1CCCCC1C(F)(F)F; 99.8
- C-H: NC(=O)C1[CH]CCCC1C(F)(F)F + hydrogen atom ([H]); 99.9
- C-C: NC(=O)C1[CH]CCCC1 + F[C](F)F; 100.2
- N-H: [NH]C(=O)C1CCCCC1C(F)(F)F + hydrogen atom ([H]); 112.4
- C-F: NC(=O)C1CCCCC1[C](F)F + fluorine atom ([F]); 126.7

## COP(=O)(OC)c1ccc(-c2ccccc2)o1

- C-O: methyl radical ([CH3]) + COP([O])(=O)c1ccc(-c2ccccc2)o1; 85.5
- C-H: [CH2]OP(=O)(OC)c1ccc(-c2ccccc2)o1 + hydrogen atom ([H]); 99.6
- C-P: CO[P](=O)OC + [c]1ccc(-c2ccccc2)o1; 110.0
- O-P: methoxy radical (C[O]) + CO[P](=O)c1ccc(-c2ccccc2)o1; 110.3
- C-H: COP(=O)(OC)c1ccc(-c2[c]cccc2)o1 + hydrogen atom ([H]); 112.8
- C-H: COP(=O)(OC)c1ccc(-c2c[c]ccc2)o1 + hydrogen atom ([H]); 112.9
- C-H: COP(=O)(OC)c1ccc(-c2cc[c]cc2)o1 + hydrogen atom ([H]); 113.1
- C-H: COP(=O)(OC)c1c[c]c(-c2ccccc2)o1 + hydrogen atom ([H]); 119.8
- C-H: COP(=O)(OC)c1[c]cc(-c2ccccc2)o1 + hydrogen atom ([H]); 120.9
- C-C: COP(=O)(OC)c1cc[c]o1 + phenyl radical ([c]1ccccc1); 127.9

## ONCCn1cnnc1

- N-O: hydroxyl radical ([OH]) + [NH]CCn1cnnc1; 64.3
- C-N: [NH]O + [CH2]Cn1cnnc1; 72.5
- O-H: [O]NCCn1cnnc1 + hydrogen atom ([H]); 76.5
- C-C: [CH2]NO + [CH2]n1cnnc1; 82.2
- N-H: O[N]CCn1cnnc1 + hydrogen atom ([H]); 82.7
- C-N: [CH2]CNO + C1=NN=C[N]1; 90.9
- C-H: ONC[CH]n1cnnc1 + hydrogen atom ([H]); 96.3
- C-H: ON[CH]Cn1cnnc1 + hydrogen atom ([H]); 96.6
- C-H: ONCCn1[c]nnc1 + hydrogen atom ([H]); 118.4

## CC(C)(C)OCCc1cnc[nH]1

- C-C: [CH2]OC(C)(C)C + [CH2]c1cnc[nH]1; 75.4
- C-C: methyl radical ([CH3]) + C[C](C)OCCc1cnc[nH]1; 86.3
- C-O: tert-butyl radical (C[C](C)C) + [O]CCc1cnc[nH]1; 86.8
- C-O: CC(C)(C)[O] + [CH2]Cc1cnc[nH]1; 88.2
- C-H: CC(C)(C)OC[CH]c1cnc[nH]1 + hydrogen atom ([H]); 88.2
- N-H: CC(C)(C)OCCC1=CN=C[N]1 + hydrogen atom ([H]); 94.8
- C-H: CC(C)(C)O[CH]Cc1cnc[nH]1 + hydrogen atom ([H]); 95.4
- C-H: [CH2]C(C)(C)OCCc1cnc[nH]1 + hydrogen atom ([H]); 102.0
- C-C: [CH2]COC(C)(C)C + [c]1cnc[nH]1; 115.2
- C-H: CC(C)(C)OCCc1cn[c][nH]1 + hydrogen atom ([H]); 116.3
- C-H: CC(C)(C)OCCc1[c]nc[nH]1 + hydrogen atom ([H]); 117.2